Computed positions (Å), relaxed positions (Å), forces (eV/Å, ±0.009) and work on the way back, half of force times distance (eV), distorted molecules. Atoms in the order of the SMILES, hydrogens last

## C/C=C\OCP(C)C

{"atoms": ["C", "C", "C", "O", "C", "P", "C", "C", "H", "H", "H", "H", "H", "H", "H", "H", "H", "H", "H", "H", "H"],
 "positions": [[-1.167, 2.718, 0.75], [0.287, 2.641, 0.664], [1.047, 1.588, 0.364], [0.515, 0.357, 0.108], [1.426, -0.558, -0.487], [0.656, -2.203, -0.792], [-0.86, -1.657, -1.67], [-0.047, -2.517, 0.873], [-1.59, 1.63, 0.49], [-1.56, 2.894, 1.721], [-1.636, 3.332, 0.023], [0.807, 3.563, 0.879], [2.13, 1.646, 0.326], [2.296, -0.703, 0.164], [1.783, -0.167, -1.444], [-0.593, -1.272, -2.653], [-1.392, -0.885, -1.116], [-1.514, -2.517, -1.812], [-0.622, -1.666, 1.235], [0.758, -2.732, 1.575], [-0.689, -3.394, 0.823]],
 "relaxed_positions": [[-1.206, 2.619, 0.727], [0.287, 2.641, 0.664], [1.047, 1.588, 0.364], [0.515, 0.357, 0.108], [1.426, -0.558, -0.487], [0.656, -2.203, -0.792], [-0.86, -1.657, -1.67], [-0.047, -2.517, 0.873], [-1.59, 1.63, 0.49], [-1.56, 2.894, 1.721], [-1.636, 3.332, 0.023], [0.807, 3.563, 0.879], [2.13, 1.646, 0.326], [2.296, -0.703, 0.164], [1.783, -0.167, -1.444], [-0.593, -1.272, -2.653], [-1.392, -0.885, -1.116], [-1.514, -2.517, -1.812], [-0.622, -1.666, 1.235], [0.758, -2.732, 1.575], [-0.689, -3.394, 0.823]],
 "forces": [[-1.509, -4.352, -0.984], [0.992, 0.752, 0.144], [-0.229, -0.064, -0.005], [0.021, 0.022, 0.007], [0.007, -0.021, 0.011], [0.001, 0.004, 0.007], [-0.021, -0.01, 0.012], [0.019, 0.025, -0.002], [0.771, 2.148, 0.51], [-0.126, 0.552, 0.858], [-0.211, 0.942, -0.51], [0.332, -0.022, -0.024], [-0.044, 0.03, 0.011], [-0.009, 0.003, -0.006], [0.005, 0.0, -0.008], [0.005, 0.0, -0.017], [0.003, -0.003, 0.003], [0.011, 0.012, 0.001], [-0.001, -0.002, 0.001], [-0.004, 0.004, -0.004], [-0.013, -0.02, -0.001]],
 "work": [[0.256], [0.0], [0.0], [0.0], [0.0], [0.0], [0.0], [0.0], [0.0], [0.0], [0.0], [0.0], [0.0], [0.0], [0.0], [0.0], [0.0], [0.0], [0.0], [0.0], [0.0]]}

Sum of the work: 0.256 eV. Energy above the relaxed shape: 0.278 eV

## CC(C)C[C@@H](O)[C@H](O)c1ccco1

{"atoms": ["C", "C", "C", "C", "C", "O", "C", "O", "C", "C", "C", "C", "O", "H", "H", "H", "H", "H", "H", "H", "H", "H", "H", "H", "H", "H", "H", "H", "H"],
 "positions": [[1.108, -0.993, -2.98], [1.486, -0.8, -1.568], [1.616, -2.173, -0.916], [0.542, 0.15, -0.815], [0.957, 0.456, 0.582], [2.175, 1.03, 0.438], [0.014, 1.6, 1.273], [0.716, 1.897, 2.428], [-1.364, 1.097, 1.306], [-2.51, 1.477, 0.829], [-3.5, 0.568, 1.273], [-2.87, -0.209, 2.084], [-1.493, -0.009, 2.133], [0.065, -1.418, -2.963], [0.913, -0.028, -3.575], [1.675, -1.676, -3.529], [2.472, -0.403, -1.618], [0.639, -2.595, -0.854], [2.18, -2.822, -1.385], [1.942, -1.996, 0.158], [0.47, 1.04, -1.469], [-0.478, -0.224, -0.815], [0.894, -0.404, 1.205], [2.467, 1.397, 1.356], [0.077, 2.522, 0.553], [0.266, 1.266, 3.046], [-2.689, 2.29, 0.17], [-4.62, 0.478, 1.222], [-3.223, -1.176, 2.662]],
 "relaxed_positions": [[1.023, -1.005, -3.029], [1.488, -0.812, -1.589], [1.581, -2.157, -0.878], [0.542, 0.147, -0.87], [0.963, 0.493, 0.543], [2.279, 1.014, 0.5], [0.044, 1.532, 1.185], [0.597, 1.931, 2.442], [-1.355, 1.058, 1.325], [-2.543, 1.453, 0.806], [-3.53, 0.551, 1.321], [-2.865, -0.317, 2.118], [-1.534, -0.03, 2.134], [0.03, -1.46, -3.053], [0.97, -0.053, -3.557], [1.703, -1.658, -3.575], [2.48, -0.357, -1.6], [0.594, -2.616, -0.796], [2.221, -2.842, -1.434], [1.995, -2.058, 0.125], [0.471, 1.077, -1.441], [-0.46, -0.292, -0.84], [0.936, -0.405, 1.174], [2.431, 1.429, 1.355], [0.045, 2.427, 0.562], [0.351, 1.266, 3.091], [-2.693, 2.283, 0.139], [-4.588, 0.554, 1.127], [-3.172, -1.153, 2.718]],
 "forces": [[-4.237, 1.808, -1.068], [0.576, -0.661, 0.425], [-2.612, 4.04, 4.151], [-0.449, -0.39, -1.558], [-2.376, 2.512, -0.884], [3.285, 1.39, 2.917], [1.704, 0.068, -4.777], [-1.715, -0.771, 2.286], [3.105, -0.452, 2.549], [-2.319, 1.491, -2.063], [-3.311, 1.118, -0.667], [1.493, -6.243, 4.016], [-1.808, 0.673, -0.528], [0.7, 0.044, -0.2], [0.833, -1.19, 0.829], [1.258, -0.843, -0.789], [0.855, 0.809, 0.526], [-0.935, -0.461, 0.12], [3.216, -2.944, -2.342], [-0.069, -0.619, -1.256], [0.224, 0.097, 0.725], [-0.183, -0.535, -0.034], [0.221, -0.871, 0.769], [-0.832, -0.968, -2.401], [-0.165, -1.628, 1.314], [1.079, 0.968, 0.006], [0.116, 0.566, -0.304], [1.531, 0.589, -0.526], [0.815, 2.402, -1.235]],
 "work": [[0.195], [0.0], [0.157], [0.043], [0.057], [0.25], [0.233], [0.105], [0.047], [0.044], [0.024], [0.409], [0.03], [-0.004], [0.046], [0.028], [0.027], [0.029], [0.153], [0.038], [0.012], [0.017], [-0.007], [0.001], [0.086], [0.046], [0.002], [0.072], [0.014]]}

Sum of the work: 2.155 eV. Energy above the relaxed shape: 2.110 eV